Calculated acidities (gas phase, 298.15 K, from a machine-learned potential, ±1.9 kJ/mol)

CC(=O)C1CC(O)CO1

| ion formed | atom | deprotonation enthalpy (kJ/mol) |
| --- | --- | --- |
| CC(=O)C1CC([O-])CO1 | O | 1511.0 |
| CC(=O)[C-]1CC(O)CO1 | C | 1532.1 |

CN(C)c1cnc[nH]1

| ion formed | atom | deprotonation enthalpy (kJ/mol) |
| --- | --- | --- |
| CN(C)c1cnc[n-]1 | N | 1451.3 |

OC1CN(S)CCO1

| ion formed | atom | deprotonation enthalpy (kJ/mol) |
| --- | --- | --- |
| OC1CN([S-])CCO1 | S | 1438.7 |
| [O-]C1CN(S)CCO1 | O | 1507.6 |